**Computed conformers (gas phase, atoms numbered as in the SMILES, hydrogens last, ±0.4 kJ/mol)**

COCC(=O)O/N=C/C(C)=O:

conformer: shape | energy above the lowest (kJ/mol)
1: C1-O2-C3-C4 75°; O2-C3-C4-O5 -2°; C3-C4-O6-N7 179°; C4-O6-N7-C8 179°; N7-C8-C9-C10 1° | 0.00
2: C1-O2-C3-C4 -76°; O2-C3-C4-O5 2°; C3-C4-O6-N7 0°; C4-O6-N7-C8 180°; N7-C8-C9-C10 0° | 2.13
3: C1-O2-C3-C4 70°; O2-C3-C4-O5 -155°; C3-C4-O6-N7 -178°; C4-O6-N7-C8 -175°; N7-C8-C9-C10 1° | 3.42
4: C1-O2-C3-C4 180°; O2-C3-C4-O5 0°; C3-C4-O6-N7 -180°; C4-O6-N7-C8 -180°; N7-C8-C9-C10 0° | 6.44

COCC(=O)O/N=C\C(C)=O:

1: C1-O2-C3-C4 -76°; O2-C3-C4-O5 3°; C3-C4-O6-N7 1°; C4-O6-N7-C8 179°; N7-C8-C9-C10 -11° | 0.00
2: C1-O2-C3-C4 76°; O2-C3-C4-O5 -2°; C3-C4-O6-N7 -2°; C4-O6-N7-C8 180°; N7-C8-C9-C10 -10° | 0.09

CS(=O)(=O)[C@H]1[C@H](SC(=O)O)[C@H]1B(O)O:

1: C1-S2-C5-C6 -148°; C5-C6-S7-C8 -146°; C6-S7-C8-O9 -1°; S7-C8-O10-H20 179°; C6-C11-B12-O13 135°; hydrogen bond O14-H···O9 2.03 Å | 0.00
2: C1-S2-C5-C6 74°; C5-C6-S7-C8 77°; C6-S7-C8-O9 -1°; S7-C8-O10-H20 -180°; C6-C11-B12-O13 155° | 20.64
3: C1-S2-C5-C6 100°; C5-C6-S7-C8 72°; C6-S7-C8-O9 -3°; S7-C8-O10-H20 -2°; C6-C11-B12-O13 123°; hydrogen bond O13-H···O4 2.10 Å | 29.31
4: C1-S2-C5-C6 74°; C5-C6-S7-C8 81°; C6-S7-C8-O9 -180°; S7-C8-O10-H20 179°; C6-C11-B12-O13 -32° | 33.53
5: C1-S2-C5-C6 -153°; C5-C6-S7-C8 -130°; C6-S7-C8-O9 7°; S7-C8-O10-H20 5°; C6-C11-B12-O13 -34° | 42.22

CS(=O)(=O)[C@H]1[C@H](SC(=O)O)[C@@H]1B(O)O:

1: C1-S2-C5-C6 84°; C5-C6-S7-C8 87°; C6-S7-C8-O9 -2°; S7-C8-O10-H20 180°; C6-C11-B12-O13 -45° | 0.00
2: C1-S2-C5-C6 86°; C5-C6-S7-C8 76°; C6-S7-C8-O9 -1°; S7-C8-O10-H20 -180°; C6-C11-B12-O13 50° | 1.16
3: C1-S2-C5-C6 -150°; C5-C6-S7-C8 -146°; C6-S7-C8-O9 10°; S7-C8-O10-H20 5°; C6-C11-B12-O13 -110°; hydrogen bond O14-H···O9 1.98 Å | 8.72
4: C1-S2-C5-C6 85°; C5-C6-S7-C8 83°; C6-S7-C8-O9 -2°; S7-C8-O10-H20 -180°; C6-C11-B12-O13 124° | 10.71
5: C1-S2-C5-C6 -149°; C5-C6-S7-C8 -152°; C6-S7-C8-O9 175°; S7-C8-O10-H20 180°; C6-C11-B12-O13 -76° | 25.86

CS(=O)(=O)[C@H]1[C@@H](SC(=O)O)[C@H]1B(O)O:

1: C1-S2-C5-C6 -158°; C5-C6-S7-C8 150°; C6-S7-C8-O9 -14°; S7-C8-O10-H20 176°; C6-C11-B12-O13 -52°; hydrogen bond O13-H···O9 1.90 Å | 0.00
2: C1-S2-C5-C6 107°; C5-C6-S7-C8 -67°; C6-S7-C8-O9 -5°; S7-C8-O10-H20 -7°; C6-C11-B12-O13 -65°; hydrogen bond O14-H···O3 1.98 Å | 6.26
3: C1-S2-C5-C6 -158°; C5-C6-S7-C8 157°; C6-S7-C8-O9 166°; S7-C8-O10-H20 179°; C6-C11-B12-O13 141° | 16.15
4: C1-S2-C5-C6 75°; C5-C6-S7-C8 180°; C6-S7-C8-O9 179°; S7-C8-O10-H20 -179°; C6-C11-B12-O13 -18° | 17.02
5: C1-S2-C5-C6 -171°; C5-C6-S7-C8 -89°; C6-S7-C8-O9 -146°; S7-C8-O10-H20 29°; C6-C11-B12-O13 149°; hydrogen bond O10-H···O4 1.82 Å | 30.43

CS(=O)(=O)[C@H]1[C@@H](SC(=O)O)[C@@H]1B(O)O:

1: C1-S2-C5-C6 73°; C5-C6-S7-C8 148°; C6-S7-C8-O9 -3°; S7-C8-O10-H20 180°; C6-C11-B12-O13 -40° | 0.00
2: C1-S2-C5-C6 71°; C5-C6-S7-C8 -99°; C6-S7-C8-O9 -177°; S7-C8-O10-H20 -179°; C6-C11-B12-O13 152° | 6.01
3: C1-S2-C5-C6 70°; C5-C6-S7-C8 -98°; C6-S7-C8-O9 -178°; S7-C8-O10-H20 -179°; C6-C11-B12-O13 -33° | 17.86
4: C1-S2-C5-C6 76°; C5-C6-S7-C8 156°; C6-S7-C8-O9 178°; S7-C8-O10-H20 180°; C6-C11-B12-O13 48° | 20.87
5: C1-S2-C5-C6 -72°; C5-C6-S7-C8 139°; C6-S7-C8-O9 -4°; S7-C8-O10-H20 -3°; C6-C11-B12-O13 -112°; hydrogen bond O14-H···O9 2.01 Å | 25.27